Reaction thermochemistry (computed, isolated molecules, 298.15 K, ±0.7 kcal/mol)

| reaction | heat of reaction (kcal/mol) | ΔG (kcal/mol) | log10 K |
| --- | --- | --- | --- |
| C#CC=CNC(C=C)c1ccc(C)cc1 + C=CC=C → C#CC1CC=CCC1NC(C=C)c1ccc(C)cc1 | -30.4 | -15.0 | 11.0 |
| Cc1ccc(C2CC2)c(C=O)c1 + OO → Cc1ccc(C2CC2)c(C(=O)O)c1 + O | -86.1 | -84.4 | 61.9 |
| FC(F)(F)c1ccc(C2CCN=N2)cc1 + O[N+](=O)[O-] → O=[N+]([O-])c1cc(C2CCN=N2)ccc1C(F)(F)F + O | -22.0 | -20.2 | 14.8 |
| NC1COC(C(=O)O)C1 → NC1CCOC1 + O=C=O | -3.7 | -15.7 | 11.5 |
| C=C(C)C(CN)CNC(C)=O + ClCl → C=C(C)C(Cl)(CN)CNC(C)=O + Cl | -32.0 | -30.3 | 22.2 |
| C=CN1CCOCC1 + BrBr → BrCC(Br)N1CCOCC1 | -27.6 | -16.5 | 12.1 |
| NC(=O)CNCS + O → N + O=C(O)CNCS | 2.4 | 2.7 | -2.0 |
| CO[SiH2]C(F)(F)F + ClCl → FC(F)(F)[SiH2]OCCl + Cl | -30.0 | -28.6 | 21.0 |
| O=C(O)C(CO)NBr + CN → CNC(=O)C(CO)NBr + O | -10.7 | -9.7 | 7.1 |
| O=C(O)CCCCCCc1ccccc1 + O[N+](=O)[O-] → O=C(O)CCCCCCc1ccc([N+](=O)[O-])cc1 + O | -33.2 | -30.6 | 22.4 |
| CC(C)(C)c1cc(S)cc(C2CC2)n1 + ClCl → CC(C)(C)c1nc(C2CC2)cc(S)c1Cl + Cl | -24.2 | -23.4 | 17.2 |
| ONc1ccncc1 + O[N+](=O)[O-] → O=[N+]([O-])c1cc(NO)ccn1 + O | -29.1 | -27.8 | 20.4 |